# Bond dissociation enthalpies, calculated (gas phase, 298.15 K, machine-learned potential, ±0.02 eV)

## CN(C)CC=CS

| bond | radicals formed | bond dissociation enthalpy (eV) |
| --- | --- | --- |
| C-N | [CH3] + C[N]CC=CS | 3.479 |
| C-N | C[N]C + [CH2]C=CS | 2.762 |
| C-C | [CH2]N(C)C + [CH]=CS | 4.086 |
| C-S | [CH]=CCN(C)C + [SH] | 3.818 |
| C-H | [CH2]N(C)CC=CS + [H] | 4.071 |
| C-H | CN(C)[CH]C=CS + [H] | 3.446 |
| C-H | CN(C)C[C]=CS + [H] | 4.702 |
| C-H | CN(C)CC=[C]S + [H] | 4.594 |
| S-H | CN(C)CC=C[S] + [H] | 3.520 |

## NCN1C=CC=CC1

| bond | radicals formed | bond dissociation enthalpy (eV) |
| --- | --- | --- |
| C-N | [NH2] + [CH2]N1C=CC=CC1 | 3.411 |
| C-N | [CH2]N + C1=CC[N]C=C1 | 2.497 |
| N-H | [NH]CN1C=CC=CC1 + [H] | 4.404 |
| C-H | N[CH]N1C=CC=CC1 + [H] | 3.902 |
| C-H | NCN1[C]=CC=CC1 + [H] | 4.687 |
| C-H | NCN1C=[C]C=CC1 + [H] | 5.013 |
| C-H | NCN1C=C[C]=CC1 + [H] | 4.819 |
| C-H | NCN1C=CC=[C]C1 + [H] | 4.861 |
| C-H | NCN1[CH]C=CC=C1 + [H] | 2.941 |

## O=C(O)C1(F)CCCC1

| bond | radicals formed | bond dissociation enthalpy (eV) |
| --- | --- | --- |
| C-O | O=[C]C1(F)CCCC1 + [OH] | 4.698 |
| C-C | O=[C]O + F[C]1CCCC1 | 3.903 |
| C-F | O=C(O)[C]1CCCC1 + [F] | 4.469 |
| O-H | [O]C(=O)C1(F)CCCC1 + [H] | 4.780 |
| C-H | O=C(O)C1(F)[CH]CCC1 + [H] | 4.255 |
| C-H | O=C(O)C1(F)C[CH]CC1 + [H] | 4.214 |